A relaxed molecule: calculated positions (Å); atoms in the order of the SMILES, hydrogens last

{"atoms": ["C", "C", "O", "N", "C", "C", "N", "N", "N", "H", "H", "H", "H", "H", "H", "H", "H"],
 "positions": [[-2.149, 0.464, 1.144], [-1.037, 0.798, 0.186], [-1.243, 1.219, -0.94], [0.227, 0.58, 0.642], [1.37, 0.753, -0.228], [1.476, -0.351, -1.27], [1.617, -1.674, -0.633], [0.548, -2.215, -0.347], [-0.367, -2.818, -0.046], [-2.622, -0.46, 0.811], [-1.803, 0.33, 2.167], [-2.891, 1.255, 1.108], [0.354, 0.169, 1.547], [1.282, 1.711, -0.739], [2.265, 0.764, 0.391], [2.372, -0.206, -1.868], [0.604, -0.325, -1.924]]}

SMILES: CC(=O)NCCN=[N+]=[N-]